# Computed bond strengths (gas phase, 298.15 K, from a machine-learned potential, ±0.5 kcal/mol)

## CC(CCC(N)=O)OS(C)(=O)=O

bond	radicals formed	bond dissociation enthalpy (kcal/mol)
C-C	methyl radical, [CH3] + CS(=O)(=O)O[CH]CCC(N)=O	92.8
C-C	C[CH]OS(C)(=O)=O + [CH2]CC(N)=O	94.0
C-C	[CH2]C(C)OS(C)(=O)=O + [CH2]C(N)=O	92.1
C-C	[CH2]CC(C)OS(C)(=O)=O + N[C]=O	91.3
C-N	CC(CC[C]=O)OS(C)(=O)=O + amino radical, [NH2]	102.2
C-O	C[CH]CCC(N)=O + CS([O])(=O)=O	94.4
O-S	CC([O])CCC(N)=O + C[S](=O)=O	85.1
C-S	CC(CCC(N)=O)O[S](=O)=O + methyl radical, [CH3]	79.9
C-H	[CH2]C(CCC(N)=O)OS(C)(=O)=O + hydrogen atom, [H]	103.4
C-H	C[C](CCC(N)=O)OS(C)(=O)=O + hydrogen atom, [H]	99.6
C-H	CC([CH]CC(N)=O)OS(C)(=O)=O + hydrogen atom, [H]	100.7
C-H	CC(C[CH]C(N)=O)OS(C)(=O)=O + hydrogen atom, [H]	96.9
N-H	CC(CCC([NH])=O)OS(C)(=O)=O + hydrogen atom, [H]	113.8
C-H	[CH2]S(=O)(=O)OC(C)CCC(N)=O + hydrogen atom, [H]	105.6

## CC(CCC(N)=O)S(C)(=O)=O

bond	radicals formed	bond dissociation enthalpy (kcal/mol)
C-C	methyl radical, [CH3] + CS(=O)(=O)[CH]CCC(N)=O	90.0
C-C	C[CH]S(C)(=O)=O + [CH2]CC(N)=O	92.5
C-C	[CH2]C(C)S(C)(=O)=O + [CH2]C(N)=O	88.1
C-C	[CH2]CC(C)S(C)(=O)=O + N[C]=O	90.3
C-N	CC(CC[C]=O)S(C)(=O)=O + amino radical, [NH2]	100.9
C-S	C[CH]CCC(N)=O + C[S](=O)=O	74.3
C-S	CC(CCC(N)=O)[S](=O)=O + methyl radical, [CH3]	70.9
C-H	[CH2]C(CCC(N)=O)S(C)(=O)=O + hydrogen atom, [H]	101.2
C-H	C[C](CCC(N)=O)S(C)(=O)=O + hydrogen atom, [H]	96.9
C-H	CC([CH]CC(N)=O)S(C)(=O)=O + hydrogen atom, [H]	97.3
C-H	CC(C[CH]C(N)=O)S(C)(=O)=O + hydrogen atom, [H]	96.1
N-H	CC(CCC([NH])=O)S(C)(=O)=O + hydrogen atom, [H]	112.3
C-H	[CH2]S(=O)(=O)C(C)CCC(N)=O + hydrogen atom, [H]	104.6

## CC(CCC1CC1)C(=O)O

bond	radicals formed	bond dissociation enthalpy (kcal/mol)
C-C	methyl radical, [CH3] + O=C(O)[CH]CCC1CC1	82.7
C-C	C[CH]C(=O)O + [CH2]CC1CC1	82.1
C-C	[CH2]C(C)C(=O)O + [CH2]C1CC1	87.3
C-C	[CH2]CC(C)C(=O)O + [CH]1CC1	98.7
C-C	C[CH]CCC1CC1 + O=[C]O	91.6
C-O	CC([C]=O)CCC1CC1 + hydroxyl radical, [OH]	109.1
C-H	[CH2]C(CCC1CC1)C(=O)O + hydrogen atom, [H]	102.3
C-H	C[C](CCC1CC1)C(=O)O + hydrogen atom, [H]	90.5
C-H	CC([CH]CC1CC1)C(=O)O + hydrogen atom, [H]	99.9
C-H	CC(C[CH]C1CC1)C(=O)O + hydrogen atom, [H]	96.7
C-H	CC(CC[C]1CC1)C(=O)O + hydrogen atom, [H]	106.3
C-H	CC(CCC1[CH]C1)C(=O)O + hydrogen atom, [H]	108.9
O-H	CC(CCC1CC1)C([O])=O + hydrogen atom, [H]	109.1

## CC(CCC1CC1)C(N)=O

bond	radicals formed	bond dissociation enthalpy (kcal/mol)
C-C	methyl radical, [CH3] + NC(=O)[CH]CCC1CC1	83.4
C-C	C[CH]C(N)=O + [CH2]CC1CC1	82.8
C-C	[CH2]C(C)C(N)=O + [CH2]C1CC1	87.5
C-C	[CH2]CC(C)C(N)=O + [CH]1CC1	98.8
C-C	C[CH]CCC1CC1 + N[C]=O	86.1
C-N	CC([C]=O)CCC1CC1 + amino radical, [NH2]	98.5
C-H	[CH2]C(CCC1CC1)C(N)=O + hydrogen atom, [H]	102.3
C-H	C[C](CCC1CC1)C(N)=O + hydrogen atom, [H]	91.1
C-H	CC([CH]CC1CC1)C(N)=O + hydrogen atom, [H]	99.5
C-H	CC(C[CH]C1CC1)C(N)=O + hydrogen atom, [H]	96.3
C-H	CC(CC[C]1CC1)C(N)=O + hydrogen atom, [H]	106.1
C-H	CC(CCC1[CH]C1)C(N)=O + hydrogen atom, [H]	108.7
N-H	CC(CCC1CC1)C([NH])=O + hydrogen atom, [H]	112.0

## CC(CCC1CC1)C1CC1

bond	radicals formed	bond dissociation enthalpy (kcal/mol)
C-C	methyl radical, [CH3] + [CH](CCC1CC1)C1CC1	86.6
C-C	C[CH]C1CC1 + [CH2]CC1CC1	86.0
C-C	[CH2]C(C)C1CC1 + [CH2]C1CC1	86.1
C-C	[CH2]CC(C)C1CC1 + [CH]1CC1	97.8
C-C	C[CH]CCC1CC1 + [CH]1CC1	97.0
C-H	[CH2]C(CCC1CC1)C1CC1 + hydrogen atom, [H]	101.7
C-H	C[C](CCC1CC1)C1CC1 + hydrogen atom, [H]	95.2
C-H	CC([CH]CC1CC1)C1CC1 + hydrogen atom, [H]	99.2
C-H	CC(C[CH]C1CC1)C1CC1 + hydrogen atom, [H]	96.5
C-H	CC(CC[C]1CC1)C1CC1 + hydrogen atom, [H]	105.8
C-H	CC(CCC1[CH]C1)C1CC1 + hydrogen atom, [H]	108.7
C-H	CC(CCC1CC1)[C]1CC1 + hydrogen atom, [H]	106.2
C-H	CC(CCC1CC1)C1[CH]C1 + hydrogen atom, [H]	108.6

## CC(CCC1CC1)Cc1ccccc1

bond	radicals formed	bond dissociation enthalpy (kcal/mol)
C-C	methyl radical, [CH3] + [CH](CCC1CC1)Cc1ccccc1	88.6
C-C	C[CH]Cc1ccccc1 + [CH2]CC1CC1	88.0
C-C	[CH2]C(C)Cc1ccccc1 + [CH2]C1CC1	86.0
C-C	[CH2]CC(C)Cc1ccccc1 + [CH]1CC1	97.7
C-C	C[CH]CCC1CC1 + benzyl radical, [CH2]c1ccccc1	75.9
C-C	[CH2]C(C)CCC1CC1 + phenyl radical, [c]1ccccc1	103.1
C-H	[CH2]C(CCC1CC1)Cc1ccccc1 + hydrogen atom, [H]	101.2
C-H	C[C](CCC1CC1)Cc1ccccc1 + hydrogen atom, [H]	96.2
C-H	CC([CH]CC1CC1)Cc1ccccc1 + hydrogen atom, [H]	98.8
C-H	CC(C[CH]C1CC1)Cc1ccccc1 + hydrogen atom, [H]	96.0
C-H	CC(CC[C]1CC1)Cc1ccccc1 + hydrogen atom, [H]	105.5
C-H	CC(CCC1[CH]C1)Cc1ccccc1 + hydrogen atom, [H]	108.8
C-H	CC([CH]c1ccccc1)CCC1CC1 + hydrogen atom, [H]	87.9
C-H	CC(CCC1CC1)Cc1[c]cccc1 + hydrogen atom, [H]	112.2
C-H	CC(CCC1CC1)Cc1c[c]ccc1 + hydrogen atom, [H]	112.4
C-H	CC(CCC1CC1)Cc1cc[c]cc1 + hydrogen atom, [H]	112.9

## CC(CCC1CC1)N=[N+]=[N-]

bond	radicals formed	bond dissociation enthalpy (kcal/mol)
C-C	methyl radical, [CH3] + [N-]=[N+]=N[CH]CCC1CC1	82.6
C-C	C[CH]N=[N+]=[N-] + [CH2]CC1CC1	81.3
C-C	[CH2]C(C)N=[N+]=[N-] + [CH2]C1CC1	88.0
C-C	[CH2]CC(C)N=[N+]=[N-] + [CH]1CC1	98.7
C-N	C[CH]CCC1CC1 + [N]=[N+]=[N-]	73.6
C-H	[CH2]C(CCC1CC1)N=[N+]=[N-] + hydrogen atom, [H]	102.8
C-H	C[C](CCC1CC1)N=[N+]=[N-] + hydrogen atom, [H]	90.8
C-H	CC([CH]CC1CC1)N=[N+]=[N-] + hydrogen atom, [H]	99.6
C-H	CC(C[CH]C1CC1)N=[N+]=[N-] + hydrogen atom, [H]	97.4
C-H	CC(CC[C]1CC1)N=[N+]=[N-] + hydrogen atom, [H]	105.9
C-H	CC(CCC1[CH]C1)N=[N+]=[N-] + hydrogen atom, [H]	108.8

## CC(CCC1CC1)OP(=O)(O)O

bond	radicals formed	bond dissociation enthalpy (kcal/mol)
C-C	methyl radical, [CH3] + O=P(O)(O)O[CH]CCC1CC1	91.0
C-C	C[CH]OP(=O)(O)O + [CH2]CC1CC1	90.2
C-C	[CH2]C(C)OP(=O)(O)O + [CH2]C1CC1	88.3
C-C	[CH2]CC(C)OP(=O)(O)O + [CH]1CC1	98.4
C-O	C[CH]CCC1CC1 + [O]P(=O)(O)O	95.7
O-P	CC([O])CCC1CC1 + O=[P](O)O	114.6
O-P	CC(CCC1CC1)O[P](=O)O + hydroxyl radical, [OH]	124.0
C-H	[CH2]C(CCC1CC1)OP(=O)(O)O + hydrogen atom, [H]	103.2
C-H	C[C](CCC1CC1)OP(=O)(O)O + hydrogen atom, [H]	98.5
C-H	CC([CH]CC1CC1)OP(=O)(O)O + hydrogen atom, [H]	99.2
C-H	CC(C[CH]C1CC1)OP(=O)(O)O + hydrogen atom, [H]	96.3
C-H	CC(CC[C]1CC1)OP(=O)(O)O + hydrogen atom, [H]	106.2
C-H	CC(CCC1[CH]C1)OP(=O)(O)O + hydrogen atom, [H]	108.3
O-H	CC(CCC1CC1)OP([O])(=O)O + hydrogen atom, [H]	114.7